Enthalpies of homolysis (computed, isolated molecules, 298.15 K, some bonds left out, ±1.9 kJ/mol)

COOC(=O)CCO

bond	radicals formed	enthalpy of homolysis (kJ/mol)
O-O	C[O] + [O]C(=O)CCO	159.3
C-O	[CH3] + [O]OC(=O)CCO	314.1
C-O	CO[O] + O=[C]CCO	328.6
C-C	[CH2]C(=O)OOC + [CH2]O	357.4
C-H	COOC(=O)C[CH]O + [H]	397.5
C-O	[CH2]CC(=O)OOC + [OH]	402.8
C-H	COOC(=O)[CH]CO + [H]	404.2
O-H	COOC(=O)CC[O] + [H]	451.2

OCC(CC1CCC1)C1CCC1

bond	radicals formed	enthalpy of homolysis (kJ/mol)
C-C	[CH2]O + [CH](CC1CCC1)C1CCC1	354.7
C-C	OC[CH]C1CCC1 + [CH2]C1CCC1	363.7
C-C	OC[CH]CC1CCC1 + [CH]1CCC1	375.2
C-C	[CH2]C(CO)C1CCC1 + [CH]1CCC1	375.3
C-O	[OH] + [CH2]C(CC1CCC1)C1CCC1	392.2
C-H	O[CH]C(CC1CCC1)C1CCC1 + [H]	399.2
C-H	OC[C](CC1CCC1)C1CCC1 + [H]	405.8
C-H	OCC(C[C]1CCC1)C1CCC1 + [H]	408.3
C-H	OCC([CH]C1CCC1)C1CCC1 + [H]	409.8
C-H	OCC(CC1CCC1)[C]1CCC1 + [H]	412.4
C-H	OCC(CC1C[CH]C1)C1CCC1 + [H]	417.9
C-H	OCC(CC1CCC1)C1C[CH]C1 + [H]	419.8
C-H	OCC(CC1CCC1)C1[CH]CC1 + [H]	420.4
C-H	OCC(CC1[CH]CC1)C1CCC1 + [H]	420.5
O-H	[O]CC(CC1CCC1)C1CCC1 + [H]	435.7

CCOC(=O)C(C)N

bond	radicals formed	enthalpy of homolysis (kJ/mol)
C-C	CCOC(=O)[CH]N + [CH3]	298.2
C-H	CCOC(=O)[C](C)N + [H]	331.5
C-N	C[CH]C(=O)OCC + [NH2]	334.0
C-C	CCO[C]=O + C[CH]N	359.8
C-C	[CH3] + [CH2]OC(=O)C(C)N	377.8
C-H	C[CH]OC(=O)C(C)N + [H]	409.4
C-O	CC[O] + CC(N)[C]=O	415.8
N-H	CCOC(=O)C(C)[NH] + [H]	423.1
C-H	[CH2]C(N)C(=O)OCC + [H]	428.0
C-H	[CH2]COC(=O)C(C)N + [H]	430.0

C#CCC(=S)OC

bond	radicals formed	enthalpy of homolysis (kJ/mol)
C-O	C#CCC([O])=S + [CH3]	256.4
C-C	C#C[CH2] + CO[C]=S	318.6
C-H	C#C[CH]C(=S)OC + [H]	337.7
C-O	C#CC[C]=S + C[O]	403.4
C-H	C#CCC(=S)O[CH2] + [H]	416.4
C-C	[C]#C + [CH2]C(=S)OC	468.1
C-H	[C]#CCC(=S)OC + [H]	559.1

CCC(=O)NCC(F)(F)F

bond	radicals formed	enthalpy of homolysis (kJ/mol)
C-C	[CH3] + [CH2]C(=O)NCC(F)(F)F	362.6
C-C	[CH2]C + O=[C]NCC(F)(F)F	371.4
C-C	[CH2]NC(=O)CC + F[C](F)F	389.3
C-H	C[CH]C(=O)NCC(F)(F)F + [H]	391.4
C-H	CCC(=O)N[CH]C(F)(F)F + [H]	395.3
C-N	CCC([NH])=O + [CH2]C(F)(F)F	404.2
C-N	CC[C]=O + [NH]CC(F)(F)F	405.7
C-H	[CH2]CC(=O)NCC(F)(F)F + [H]	424.6
N-H	CCC(=O)[N]CC(F)(F)F + [H]	453.9
C-F	CCC(=O)NC[C](F)F + [F]	534.9